Electron affinities of radicals (calculated, gas phase, 298.15 K, ±2 kJ/mol):

radical: anion, electron affinity (kJ/mol)
CC1CC([N]O)CO1: CC1CC([N-]O)CO1, 59
CC1CC(N[O])CO1: CC1CC(N[O-])CO1, 66
NC(=O)[C]1C=COC1: NC(=O)[C-]1C=COC1, 115
CO[CH]C(=O)OC(C)CF: CO[CH-]C(=O)OC(C)CF, 152
[CH2]C(=O)c1coc(CO)n1: [CH2-]C(=O)c1coc(CO)n1, 215
CS(=O)C=N[O]: CS(=O)C=N[O-], 230
[CH2]S(=O)C=NO: [CH2-]S(=O)C=NO, 244
CC(=O)c1coc(C[O])n1: CC(=O)c1coc(C[O-])n1, 245
OCc1cccnc1[S]: OCc1cccnc1[S-], 265
[NH]C(=O)C1C=COC1: [NH-]C(=O)C1C=COC1, 295
C=Cc1cccc([N]C(=O)CC=O)c1: C=Cc1cccc([N-]C(=O)CC=O)c1, 304
C=Cc1cccc(NC(=O)[CH]C=O)c1: C=Cc1cccc(NC(=O)[CH-]C=O)c1, 312
COc1nccc(C([NH])=O)n1: COc1nccc(C([NH-])=O)n1, 318